Interaction energies (calculated, gas phase, molecules kept rigid in the shapes that they have in contact, zero with the same shapes far apart, ±0.4 kJ/mol)

chlorobenzene (Clc1ccccc1) and sulfur dioxide (O=S=O), C···S:

distance (Å): interaction energy (kJ/mol)
3.03: -9
3.23: -15
3.43: -17
3.63: -16
3.83: -14
4.13: -11
4.43: -9
4.93: -6
5.43: -4
6.43: -2
7.43: -1
9.43: 0

O=[N+]([O-])C[SiH3] and hydrogen fluoride (F), O···H:

1.33: -5
1.53: -31
1.73: -37
1.93: -34
2.13: -29
2.43: -21
2.73: -14
3.23: -7
3.73: -4
4.73: -1
5.73: 0
7.73: 0

CC(C)[C@@H](F)Cl and ethylene oxide (C1CO1), Cl···C:

3.25: -10
3.45: -19
3.65: -21
3.85: -20
4.05: -18
4.35: -14
4.65: -11
5.15: -7
5.65: -5
6.65: -2
7.65: -1
9.65: 0

N=CC[SiH3] and chlorobenzene (Clc1ccccc1), Si···C:

3.40: -9
3.60: -16
3.80: -18
4.00: -17
4.20: -15
4.50: -11
4.80: -8
5.30: -5
5.80: -3
6.80: -1
7.80: 0
9.80: 0

formate (O=C[O-]) and toluene (Cc1ccccc1), O···H:

1.76: -28
1.96: -44
2.16: -48
2.36: -46
2.56: -42
2.86: -34
3.16: -28
3.66: -19
4.16: -14
5.16: -8
6.16: -4
8.16: -2

methane (C) and glyoxal (O=CC=O), C···C:

2.94: -2
3.14: -5
3.34: -6
3.54: -5
3.74: -4
4.04: -3
4.34: -2
4.84: -1
5.34: -1
6.34: 0
7.34: 0
9.34: 0